Calculated conformers (gas phase, atoms numbered as in the SMILES, hydrogens last, from a machine-learned potential, ±0.4 kJ/mol)

**CO[C@H]1COC(=O)[C@@H]1NC(C)=O**

conformer,shape,energy above the lowest (kJ/mol)
1,C1-O2-C3-C4 170°; C6-C8-N9-C10 138°; C8-N9-C10-C11 -167°,0.00
2,C1-O2-C3-C4 78°; C6-C8-N9-C10 -56°; C8-N9-C10-C11 171°,3.72
3,C1-O2-C3-C4 167°; C6-C8-N9-C10 171°; C8-N9-C10-C11 -170°,4.18
4,C1-O2-C3-C4 168°; C6-C8-N9-C10 -52°; C8-N9-C10-C11 167°,4.97
5,C1-O2-C3-C4 75°; C6-C8-N9-C10 -52°; C8-N9-C10-C11 172°,5.71

**COC[C@H]1C(=O)OC[C@H]1C(=O)OC**

conformer,shape,energy above the lowest (kJ/mol)
1,C1-O2-C3-C4 -179°; O2-C3-C4-C5 -69°; C8-C9-C10-O11 160°; C9-C10-O12-C13 -178°,0.00
2,C1-O2-C3-C4 169°; O2-C3-C4-C5 173°; C8-C9-C10-O11 30°; C9-C10-O12-C13 -174°,1.26
3,C1-O2-C3-C4 179°; O2-C3-C4-C5 -71°; C8-C9-C10-O11 -16°; C9-C10-O12-C13 178°,1.77
4,C1-O2-C3-C4 176°; O2-C3-C4-C5 -61°; C8-C9-C10-O11 9°; C9-C10-O12-C13 -176°,6.74
5,C1-O2-C3-C4 -70°; O2-C3-C4-C5 179°; C8-C9-C10-O11 18°; C9-C10-O12-C13 -173°,6.90

**COC[C@H]1C(=O)OC[C@@H]1C(=O)OC**

conformer,shape,energy above the lowest (kJ/mol)
1,C1-O2-C3-C4 174°; O2-C3-C4-C5 -68°; C8-C9-C10-O11 -126°; C9-C10-O12-C13 179°,0.00
2,C1-O2-C3-C4 180°; O2-C3-C4-C5 -177°; C8-C9-C10-O11 -62°; C9-C10-O12-C13 179°,0.97
3,C1-O2-C3-C4 172°; O2-C3-C4-C5 -66°; C8-C9-C10-O11 -20°; C9-C10-O12-C13 178°,1.53
4,C1-O2-C3-C4 174°; O2-C3-C4-C5 -64°; C8-C9-C10-O11 -115°; C9-C10-O12-C13 -179°,2.31
5,C1-O2-C3-C4 174°; O2-C3-C4-C5 -64°; C8-C9-C10-O11 -2°; C9-C10-O12-C13 179°,3.31

**COC[C@H]1C(=O)OC[C@H]1C=O**

conformer,shape,energy above the lowest (kJ/mol)
1,C1-O2-C3-C4 166°; O2-C3-C4-C5 176°; C8-C9-C10-O11 16°,0.00
2,C1-O2-C3-C4 -176°; O2-C3-C4-C5 -69°; C8-C9-C10-O11 177°,0.37
3,C1-O2-C3-C4 -178°; O2-C3-C4-C5 -180°; C8-C9-C10-O11 1°,2.46
4,C1-O2-C3-C4 172°; O2-C3-C4-C5 -62°; C8-C9-C10-O11 -9°,4.97

**COC[C@H]1C(=O)OC[C@@H]1C=O**

conformer,shape,energy above the lowest (kJ/mol)
1,C1-O2-C3-C4 -179°; O2-C3-C4-C5 -178°; C8-C9-C10-O11 -1°,0.00
2,C1-O2-C3-C4 174°; O2-C3-C4-C5 -65°; C8-C9-C10-O11 -127°,0.51
3,C1-O2-C3-C4 172°; O2-C3-C4-C5 -68°; C8-C9-C10-O11 -116°,2.01
4,C1-O2-C3-C4 -77°; O2-C3-C4-C5 -174°; C8-C9-C10-O11 -64°,4.23
5,C1-O2-C3-C4 -178°; O2-C3-C4-C5 180°; C8-C9-C10-O11 8°,4.85

**COC[C@H]1C(=O)OC[C@H]1CC#N**

conformer,shape,energy above the lowest (kJ/mol)
1,C1-O2-C3-C4 171°; O2-C3-C4-C5 -61°; C8-C9-C10-C11 -179°,0.00
2,C1-O2-C3-C4 -177°; O2-C3-C4-C5 -176°; C8-C9-C10-C11 -64°,0.95
3,C1-O2-C3-C4 170°; O2-C3-C4-C5 -61°; C8-C9-C10-C11 -61°,2.56
4,C1-O2-C3-C4 -177°; O2-C3-C4-C5 -59°; C8-C9-C10-C11 -175°,4.56
5,C1-O2-C3-C4 167°; O2-C3-C4-C5 -60°; C8-C9-C10-C11 -65°,6.38